Relaxed molecules, calculated positions (Å). Atoms in the order of the SMILES, hydrogens last

CC(=O)O[C@H](C)CS(C)(=O)=O:

Bonds of each atom but hydrogen, with their lengths:
C1: C2 1.492, H12 1.089, H13 1.084, H14 1.087
C2: C1 1.492, O3 1.204, O4 1.353
O3: C2 1.204
O4: C2 1.353, C5 1.432
C5: O4 1.432, C6 1.514, C7 1.521, H15 1.088
C6: C5 1.514, H16 1.089, H17 1.087, H18 1.089
C7: C5 1.521, S8 1.783, H19 1.090, H20 1.091
S8: C7 1.783, C9 1.764, O10 1.434, O11 1.435
C9: S8 1.764, H21 1.089, H22 1.086, H23 1.087
O10: S8 1.434
O11: S8 1.435

atom x y z
C1 -2.830 -1.084 -0.476
C2 -1.521 -0.961 0.230
O3 -0.810 -1.876 0.558
O4 -1.217 0.339 0.450
C5 0.097 0.628 0.941
C6 -0.049 1.657 2.042
C7 0.944 1.175 -0.198
S8 1.251 0.095 -1.583
C9 2.058 -1.310 -0.885
O10 -0.007 -0.333 -2.123
O11 2.189 0.780 -2.425
H12 -2.655 -0.842 -1.523
H13 -3.196 -2.101 -0.392
H14 -3.551 -0.376 -0.076
H15 0.526 -0.291 1.336
H16 -0.518 2.561 1.656
H17 -0.667 1.258 2.842
H18 0.927 1.916 2.451
H19 1.924 1.482 0.167
H20 0.459 2.039 -0.655
H21 2.309 -1.941 -1.736
H22 1.372 -1.825 -0.219
H23 2.965 -0.986 -0.382

CCc1cccc(F)c1:

Bonds of each atom but hydrogen, with their lengths:
C1: C2 1.528, H10 1.089, H11 1.089, H12 1.090
C2: C1 1.528, C3 1.504, H13 1.091, H14 1.091
C3: C2 1.504, C4 1.395, C9 1.395
C4: C3 1.395, C5 1.391, H15 1.082
C5: C4 1.391, C6 1.390, H16 1.080
C6: C5 1.390, C7 1.382, H17 1.081
C7: C6 1.382, F8 1.344, C9 1.383
F8: C7 1.344
C9: C3 1.395, C7 1.383, H18 1.080

atom x y z
C1 -0.883 1.766 1.590
C2 0.112 1.712 0.432
C3 0.228 0.325 -0.138
C4 1.150 -0.585 0.380
C5 1.222 -1.883 -0.114
C6 0.375 -2.299 -1.134
C7 -0.532 -1.385 -1.635
F8 -1.356 -1.767 -2.626
C9 -0.624 -0.089 -1.162
H10 -0.957 2.774 1.996
H11 -0.574 1.096 2.391
H12 -1.874 1.455 1.260
H13 -0.201 2.402 -0.353
H14 1.093 2.042 0.776
H15 1.817 -0.271 1.172
H16 1.944 -2.575 0.295
H17 0.412 -3.300 -1.540
H18 -1.350 0.584 -1.594